Conformers, computed (gas phase, atoms numbered as in the SMILES, hydrogens last, ±0.4 kJ/mol)

NCC[C@@H](O)CC(F)(F)F

conformer  shape                                                                                                                      ΔE (kJ/mol)
1          H11-N1-C2-C3 -171°; N1-C2-C3-C4 59°; C2-C3-C4-O5 -67°; C3-C4-O5-H18 46°; C3-C4-C6-C7 62°; hydrogen bond O5-H···N1 1.96 Å   0.0
2          H11-N1-C2-C3 170°; N1-C2-C3-C4 -63°; C2-C3-C4-O5 66°; C3-C4-O5-H18 -43°; C3-C4-C6-C7 167°; hydrogen bond O5-H···N1 1.94 Å  1.0
3          H11-N1-C2-C3 171°; N1-C2-C3-C4 -65°; C2-C3-C4-O5 66°; C3-C4-O5-H18 -40°; C3-C4-C6-C7 -48°; hydrogen bond O5-H···N1 1.93 Å  3.9
4          H11-N1-C2-C3 62°; N1-C2-C3-C4 43°; C2-C3-C4-O5 40°; C3-C4-O5-H18 -68°; C3-C4-C6-C7 65°; hydrogen bond O5-H···N1 2.18 Å     5.7
5          H11-N1-C2-C3 174°; N1-C2-C3-C4 178°; C2-C3-C4-O5 59°; C3-C4-O5-H18 -179°; C3-C4-C6-C7 165°                                 10.8

NCC[C@@H](O)CF

conformer  shape                                                                                                                     ΔE (kJ/mol)
1          H8-N1-C2-C3 170°; N1-C2-C3-C4 -64°; C2-C3-C4-O5 67°; C3-C4-O5-H15 -41°; C3-C4-C6-F7 65°; hydrogen bond O5-H···N1 1.94 Å   0.0
2          H8-N1-C2-C3 -172°; N1-C2-C3-C4 60°; C2-C3-C4-O5 -66°; C3-C4-O5-H15 43°; C3-C4-C6-F7 54°; hydrogen bond O5-H···N1 1.96 Å   3.2
3          H8-N1-C2-C3 -71°; N1-C2-C3-C4 -64°; C2-C3-C4-O5 65°; C3-C4-O5-H15 -39°; C3-C4-C6-F7 -51°; hydrogen bond O5-H···N1 1.94 Å  4.1
4          H8-N1-C2-C3 -169°; N1-C2-C3-C4 59°; C2-C3-C4-O5 -60°; C3-C4-O5-H15 40°; C3-C4-C6-F7 -64°; hydrogen bond O5-H···N1 1.92 Å  8.0
5          H8-N1-C2-C3 53°; N1-C2-C3-C4 60°; C2-C3-C4-O5 55°; C3-C4-O5-H15 174°; C3-C4-C6-F7 -180°                                   11.6

NCC[C@@H](O)CN

conformer  shape                                                                                                                                                      ΔE (kJ/mol)
1          H8-N1-C2-C3 -71°; N1-C2-C3-C4 -63°; C2-C3-C4-O5 67°; C3-C4-O5-H15 -43°; C3-C4-C6-N7 -178°; hydrogen bond O5-H···N1 1.96 Å                                  0.0
2          H8-N1-C2-C3 -62°; N1-C2-C3-C4 -79°; C2-C3-C4-O5 -61°; C3-C4-O5-H15 101°; C3-C4-C6-N7 -82°; hydrogen bond O5-H···N7 2.03 Å; hydrogen bond N7-H···N1 2.12 Å  5.5
3          H8-N1-C2-C3 -172°; N1-C2-C3-C4 59°; C2-C3-C4-O5 -67°; C3-C4-O5-H15 46°; C3-C4-C6-N7 171°; hydrogen bond O5-H···N1 1.99 Å                                   6.0
4          H8-N1-C2-C3 62°; N1-C2-C3-C4 -179°; C2-C3-C4-O5 63°; C3-C4-O5-H15 161°; C3-C4-C6-N7 -174°; hydrogen bond O5-H···N7 2.17 Å                                  7.6
5          H8-N1-C2-C3 -64°; N1-C2-C3-C4 175°; C2-C3-C4-O5 -65°; C3-C4-O5-H15 164°; C3-C4-C6-N7 -178°; hydrogen bond O5-H···N7 2.20 Å                                 11.0

NCC[C@@H](O)CS

conformer  shape                                                                                                                     ΔE (kJ/mol)
1          H8-N1-C2-C3 -71°; N1-C2-C3-C4 -66°; C2-C3-C4-O5 64°; C3-C4-O5-H15 -37°; C3-C4-C6-S7 -61°; hydrogen bond O5-H···N1 1.93 Å  0.0
2          H8-N1-C2-C3 -72°; N1-C2-C3-C4 -64°; C2-C3-C4-O5 65°; C3-C4-O5-H15 -41°; C3-C4-C6-S7 70°; hydrogen bond O5-H···N1 1.93 Å   2.9
3          H8-N1-C2-C3 72°; N1-C2-C3-C4 60°; C2-C3-C4-O5 -69°; C3-C4-O5-H15 46°; C3-C4-C6-S7 56°; hydrogen bond O5-H···N1 1.98 Å     8.1
4          H8-N1-C2-C3 -168°; N1-C2-C3-C4 67°; C2-C3-C4-O5 67°; C3-C4-O5-H15 173°; C3-C4-C6-S7 -176°                                 9.0
5          H8-N1-C2-C3 66°; N1-C2-C3-C4 175°; C2-C3-C4-O5 61°; C3-C4-O5-H15 171°; C3-C4-C6-S7 -176°                                  11.0

NCC[C@@H](O)C[N+](=O)[O-]

conformer  shape                                                                                                                      ΔE (kJ/mol)
1          H10-N1-C2-C3 -74°; N1-C2-C3-C4 -64°; C2-C3-C4-O5 66°; C3-C4-O5-H17 -39°; C3-C4-C6-N7 63°; hydrogen bond O5-H···N1 1.91 Å   0.0
2          H10-N1-C2-C3 -170°; N1-C2-C3-C4 60°; C2-C3-C4-O5 -64°; C3-C4-O5-H17 40°; C3-C4-C6-N7 55°; hydrogen bond O5-H···N1 1.93 Å   1.3
3          H10-N1-C2-C3 171°; N1-C2-C3-C4 -63°; C2-C3-C4-O5 66°; C3-C4-O5-H17 -44°; C3-C4-C6-N7 176°; hydrogen bond O5-H···N1 1.94 Å  3.4
4          H10-N1-C2-C3 -164°; N1-C2-C3-C4 68°; C2-C3-C4-O5 66°; C3-C4-O5-H17 75°; C3-C4-C6-N7 -52°; hydrogen bond O5-H···O9 2.10 Å   9.8
5          H10-N1-C2-C3 62°; N1-C2-C3-C4 61°; C2-C3-C4-O5 158°; C3-C4-O5-H17 78°; C3-C4-C6-N7 -53°; hydrogen bond O5-H···O9 2.08 Å    9.9

O=C(C[C@@H](O)CC1CC1)OO

conformer  shape                                                                                                                                                      ΔE (kJ/mol)
1          O1-C2-C3-C4 -24°; C2-C3-C4-O5 64°; C3-C4-O5-H15 -60°; C3-C4-C6-C7 -60°; C4-C6-C7-C8 163°; hydrogen bond O5-H···O1 2.09 Å; hydrogen bond O11-H···O1 1.84 Å  0.0
2          O1-C2-C3-C4 46°; C2-C3-C4-O5 -68°; C3-C4-O5-H15 56°; C3-C4-C6-C7 58°; C4-C6-C7-C8 76°; hydrogen bond O5-H···O1 2.15 Å; hydrogen bond O11-H···O1 1.84 Å     1.5
3          O1-C2-C3-C4 49°; C2-C3-C4-O5 64°; C3-C4-O5-H15 175°; C3-C4-C6-C7 180°; C4-C6-C7-C8 87°; hydrogen bond O11-H···O1 1.84 Å                                    3.4
4          O1-C2-C3-C4 49°; C2-C3-C4-O5 -58°; C3-C4-O5-H15 50°; C3-C4-C6-C7 -59°; C4-C6-C7-C8 -148°; hydrogen bond O5-H···O1 2.07 Å; hydrogen bond O11-H···O1 1.84 Å  6.3
5          O1-C2-C3-C4 -27°; C2-C3-C4-O5 177°; C3-C4-O5-H15 -177°; C3-C4-C6-C7 -52°; C4-C6-C7-C8 164°; hydrogen bond O11-H···O1 1.83 Å                                7.4